Geometry, calculated (gas phase, Å, at the energy minimum)

22
C5H12F2NOP
H 0.190 3.288 0.887
H -2.409 -0.031 0.836
C 1.857 0.684 1.392
H 1.141 -0.905 -0.910
C -0.565 -0.436 0.315
F -0.571 -2.738 -1.584
F 0.089 -1.426 -3.201
H -1.141 2.522 0.018
H 0.529 2.332 -0.560
C 0.125 -0.539 -1.039
O -1.941 -0.146 0.004
H 0.161 0.443 -1.509
H -1.616 -1.166 -2.204
H 2.082 -0.298 1.802
C -0.583 -1.441 -2.017
H -0.820 -1.588 1.972
H 2.330 1.438 2.021
H -0.700 -2.457 0.572
P 0.044 0.946 1.427
N -0.368 -1.643 1.070
H 2.270 0.761 0.386
C -0.104 2.402 0.325
SMILES: CP(C)[C@@](N)(O)CC(F)F

26
C7H16NOP
H 1.734 2.026 1.945
H 1.339 -2.004 2.948
H 1.153 0.825 -0.575
O -0.779 1.892 0.664
C -0.058 -0.122 -3.145
H -2.295 -0.139 1.503
C -0.541 0.474 0.671
C 0.255 0.206 -0.598
H 2.486 0.592 1.213
H 1.553 -1.754 1.208
C 1.920 0.961 2.068
H -1.261 2.109 1.468
C 0.855 -1.648 2.038
H -0.912 1.504 -1.928
H -2.302 -0.123 -0.145
H -0.130 0.463 -4.049
C -0.518 0.500 -1.860
H 0.795 -0.784 -3.098
H 0.565 -0.840 -0.608
N -1.742 -0.320 0.675
H -1.330 -1.556 -2.023
P 0.323 0.088 2.289
C -1.336 -0.588 -2.503
H -2.267 -0.320 -2.979
H 2.518 0.820 2.968
H -0.024 -2.262 1.852
SMILES: CP(C)[C@@](N)(O)CC1CC1

22
C5H13ClNOP
C 1.448 0.917 1.712
H -1.685 -1.783 -1.580
H 1.782 -0.119 1.650
H 0.684 1.005 2.482
H 1.614 0.914 -2.060
H -1.274 1.451 -1.654
C -0.337 -1.132 -0.021
H -1.886 1.724 0.726
H 2.334 -0.137 -0.821
H -2.499 0.189 0.750
H 2.891 1.529 -1.009
H 2.296 1.541 1.991
P 0.764 1.525 0.123
C -0.673 0.350 -0.155
O -1.086 0.517 -1.522
H 0.581 -1.326 -0.579
N -1.656 0.743 0.817
Cl -2.851 -2.236 0.403
H -0.149 -1.362 1.026
C 2.017 0.880 -1.049
C -1.364 -2.093 -0.593
H -0.953 -3.097 -0.637
SMILES: CP(C)[C@@](N)(O)CCCl

23
C6H13N2OP
H -0.077 3.653 1.245
C -0.123 2.093 -1.344
C 0.007 -2.566 0.471
P 0.649 1.574 0.235
H -0.098 -1.132 -1.873
O 1.905 -1.259 0.632
H -0.088 2.341 2.421
H -0.296 -0.148 1.630
H 1.368 -1.855 -1.746
H -0.084 -2.598 1.556
C 0.631 -1.225 0.038
H 0.670 -3.373 0.163
H -1.406 2.480 1.240
C -0.333 2.605 1.394
H 0.119 3.140 -1.527
N 0.797 -1.095 -1.398
C -1.305 -2.759 -0.137
H -1.195 -0.056 0.112
H 2.305 -0.395 0.471
C -0.192 -0.044 0.548
H 0.286 1.497 -2.157
N -2.334 -2.860 -0.654
H -1.208 1.981 -1.318
SMILES: CP(C)C[C@@](N)(O)CC#N

30
C11H15N2OP
H 0.808 1.441 3.580
H 2.900 1.800 -1.128
O 2.497 -0.631 -0.671
C 1.263 0.450 3.550
H 2.350 -1.196 0.098
N 1.988 1.508 -1.456
H 0.649 1.737 0.827
C -3.621 -1.334 -2.499
N -4.669 -1.681 -2.850
C 1.359 0.909 0.800
H 0.718 -2.141 -1.242
H 2.332 1.286 1.128
P 0.878 -0.426 1.987
H -0.613 1.919 -1.298
H -1.266 0.759 2.127
C 1.529 0.413 -0.643
C -2.325 -0.903 -2.061
H 2.100 1.194 -2.413
H -2.853 1.180 -2.056
C -0.820 0.868 -1.439
C -0.950 -0.277 2.002
H -1.339 -0.868 2.831
C 0.192 -0.065 -1.195
C -2.071 0.458 -1.868
C -1.317 -1.839 -1.836
H 0.890 -0.134 4.390
H -1.371 -0.671 1.079
H -1.516 -2.889 -1.997
C -0.065 -1.417 -1.406
H 2.342 0.549 3.660
SMILES: CP(C)C[C@@](N)(O)c1ccc(C#N)cc1

24
C6H13NO3S
C -0.488 0.968 -0.327
O -0.375 2.348 -0.143
H -0.306 0.092 2.726
C 0.997 -1.120 -0.295
C 2.354 -1.684 -0.602
H 3.176 -0.987 -0.674
H 0.853 -2.563 -1.986
H -0.946 -0.363 -1.777
C 0.883 0.364 -0.070
O -1.969 -0.988 0.798
H 2.607 -2.647 -0.187
N -0.983 0.637 -1.628
H -1.943 0.944 -1.740
H -1.934 0.658 3.189
H -1.260 2.726 -0.216
C -1.105 0.792 2.499
S -1.760 0.429 0.898
O -2.868 1.326 0.662
H 1.429 -0.900 -2.461
H -0.756 1.820 2.512
H 1.557 0.891 -0.749
H 0.345 -1.739 0.305
C 1.305 -1.633 -1.677
H 1.187 0.631 0.943
SMILES: CS(=O)(=O)[C@@](N)(O)CC1CC1